**Calculated isomers (isolated molecules, 298.15 K)**

C7H12O3Si (±0.5 kcal/mol)

{"isomer": "C=CO[C@H](/C=C/[SiH3])C(=O)OC", "enthalpy_above_the_lowest_of_these_kcal_per_mol": 14.2}
{"isomer": "C=CO[C@H]([SiH3])/C=C/OC(C)=O", "enthalpy_above_the_lowest_of_these_kcal_per_mol": 13.1}
{"isomer": "C=C[C@H]([SiH3])O/C=C/C(=O)OC", "enthalpy_above_the_lowest_of_these_kcal_per_mol": 12.6}
{"isomer": "C=CO[C@H](/C=C/[SiH3])CC(=O)O", "enthalpy_above_the_lowest_of_these_kcal_per_mol": 0.0}

C10H9N5O (±0.7 kcal/mol)

{"isomer": "COc1c(N(N)C#N)nnc2ccccc12", "enthalpy_above_the_lowest_of_these_kcal_per_mol": 50.6}
{"isomer": "C#Cc1cnc2c(n1)O[C@H](N)[C@H](C#N)CN2", "enthalpy_above_the_lowest_of_these_kcal_per_mol": 32.5}
{"isomer": "O[C@H](c1cn[nH]c1)n1cc2cccnc2n1", "enthalpy_above_the_lowest_of_these_kcal_per_mol": 10.5}
{"isomer": "NC(=O)c1ccccc1/N=N/c1cc[nH]n1", "enthalpy_above_the_lowest_of_these_kcal_per_mol": 8.0}
{"isomer": "CN(c1ncn[nH]1)c1cc2cnccc2o1", "enthalpy_above_the_lowest_of_these_kcal_per_mol": 0.0}

C16H12N2S (±0.3 kcal/mol)

{"isomer": "C=Cc1cc2cscc2c(/N=C\\c2ccccc2)n1", "enthalpy_above_the_lowest_of_these_kcal_per_mol": 5.6}
{"isomer": "C=Cc1cc2cscc2c(/N=C/c2ccccc2)n1", "enthalpy_above_the_lowest_of_these_kcal_per_mol": 0.0}

C4H8N2O2 (±0.18 kcal/mol)

{"isomer": "C/C=N\\OC(=O)CN", "enthalpy_above_the_lowest_of_these_kcal_per_mol": 1.2}
{"isomer": "C/C=N/OC(=O)CN", "enthalpy_above_the_lowest_of_these_kcal_per_mol": 0.0}

C10H11NOSi (±0.2 kcal/mol)

{"isomer": "N#Cc1ccc(/C=C(/O)C[SiH3])cc1", "enthalpy_above_the_lowest_of_these_kcal_per_mol": 1.0}
{"isomer": "N#Cc1ccc(/C=C(\\O)C[SiH3])cc1", "enthalpy_above_the_lowest_of_these_kcal_per_mol": 0.0}

C15H14O (±0.3 kcal/mol)

{"isomer": "C=C(/C=C\\c1ccc(C)cc1)c1ccco1", "enthalpy_above_the_lowest_of_these_kcal_per_mol": 2.5}
{"isomer": "C=C(/C=C/c1ccc(C)cc1)c1ccco1", "enthalpy_above_the_lowest_of_these_kcal_per_mol": 0.0}